Calculated tautomeric equilibria (isolated molecules, 298.15 K, from a machine-learned potential, ±0.02 eV)

{"tautomer_a": "C#CCC(=O)OCN", "tautomer_b": "C#CC=C(O)OCN", "delta_h_a_to_b_ev": 0.695, "delta_g_a_to_b_ev": 0.729}
{"tautomer_a": "C#CCC(=O)OCO", "tautomer_b": "C#CC=C(O)OCO", "delta_h_a_to_b_ev": 0.806, "delta_g_a_to_b_ev": 0.813}
{"tautomer_a": "C#CCC(=O)OCOC", "tautomer_b": "C#CC=C(O)OCOC", "delta_h_a_to_b_ev": 0.657, "delta_g_a_to_b_ev": 0.686}
{"tautomer_a": "C#CCC(=O)OCOC(C)=O", "tautomer_b": "C#CC=C(O)OCOC(=C)O", "delta_h_a_to_b_ev": 1.889, "delta_g_a_to_b_ev": 1.927}
{"tautomer_a": "C#CCC(=O)OCOC(C)=O", "tautomer_b": "C#CCC(=O)OCOC(=C)O", "delta_h_a_to_b_ev": 1.110, "delta_g_a_to_b_ev": 1.179}
{"tautomer_a": "C#CCC(=O)OCOC(C)=O", "tautomer_b": "C#CC=C(O)OCOC(C)=O", "delta_h_a_to_b_ev": 0.750, "delta_g_a_to_b_ev": 0.776}